## Computed tautomers (gas phase, 298.15 K, from a machine-learned potential, ±0.02 eV)

tautomer A,tautomer B,ΔH (A to B) (eV),ΔG (A to B) (eV)
COC(=O)CC(=O)N(C)CCN,COC(O)=CC(=O)N(C)CCN,0.401,0.415
COC(=O)CC(=O)N(C)CCN,COC(=O)C=C(O)N(C)CCN,0.250,0.270
COC(=O)CC(=O)N(C)CCO,COC(=O)C=C(O)N(C)CCO,0.262,0.278
COC(=O)CC(=O)N(C)CCO,COC(O)=CC(=O)N(C)CCO,0.353,0.362